Electron affinities of radicals (computed, isolated molecules, 298.15 K, from a machine-learned potential, ±0.5 kcal/mol):

| radical | anion | electron affinity (kcal/mol) |
| --- | --- | --- |
| NCC1CCN([O])C1 | NCC1CCN([O-])C1 | 13.3 |
| [NH]CC1CCN(CN)C1 | [NH-]CC1CCN(CN)C1 | 21.7 |
| [NH]CC1CCN(O)C1 | [NH-]CC1CCN(O)C1 | 22.3 |
| [NH]C1CCN(CO)C1 | [NH-]C1CCN(CO)C1 | 24.0 |
| [NH]CN1CCC(CN)C1 | [NH-]CN1CCC(CN)C1 | 24.8 |
| [NH]CC1CCN(S)C1 | [NH-]CC1CCN(S)C1 | 24.9 |
| NCC1CCN([S])C1 | NCC1CCN([S-])C1 | 30.1 |
| [NH]CN1CCC(Br)C1 | [NH-]CN1CCC(Br)C1 | 30.6 |
| [NH]C1CCN(C=O)C1 | [NH-]C1CCN(C=O)C1 | 32.9 |
| NC1CCN(C[O])C1 | NC1CCN(C[O-])C1 | 50.9 |